## Reaction enthalpies from bond strengths (computed, isolated molecules, 298.15 K, bond dissociation enthalpies in kJ/mol, machine-learned potential, ±2 kJ/mol)

NC(=O)c1ccc2nc(C(=O)O)[nH]c2c1 + CCl -> Cc1nc2ccc(C(N)=O)cc2[nH]1 + O=C(O)Cl; broken C-C in NC(=O)c1ccc2nc(C(=O)O)[nH]c2c1 463, C-Cl in CCl 350; formed C-C in Cc1nc2ccc(C(N)=O)cc2[nH]1 462, C-Cl in O=C(O)Cl 352; ΔH 813 - 814 = -1 kJ/mol

Nc1ncc(Br)cn1 + F -> NF + Brc1cncnc1; broken N-C in Nc1ncc(Br)cn1 469, F-H in F 570; formed N-F in NF 292, C-H in Brc1cncnc1 459; ΔH 1039 - 751 = 288 kJ/mol

CN(CO)C(=O)CC(=O)O + OO -> O=C(O)CO + CN(CO)C(=O)O; broken C-C in CN(CO)C(=O)CC(=O)O 348, O-O in OO 210; formed C-O in O=C(O)CO 379, C-O in CN(CO)C(=O)O 457; ΔH 558 - 836 = -278 kJ/mol

CC(CCCl)Cc1ccccc1 + Cl -> CCl + ClCCCCc1ccccc1; broken C-C in CC(CCCl)Cc1ccccc1 371, Cl-H in Cl 431; formed C-Cl in CCl 350, C-H in ClCCCCc1ccccc1 416; ΔH 802 - 766 = 36 kJ/mol

O=C1CC(S)CCN1C(F)(F)F + ClCl -> Cl + O=C1CC(S)CC(Cl)N1C(F)(F)F; broken H-C in O=C1CC(S)CCN1C(F)(F)F 392, Cl-Cl in ClCl 242; formed H-Cl in Cl 431, C-Cl in O=C1CC(S)CC(Cl)N1C(F)(F)F 331; ΔH 634 - 762 = -128 kJ/mol